**Reaction energies (computed, isolated molecules, 298.15 K, ±2 kJ/mol)**

{"reaction": "OC(F)[SiH3] + hydrogen chloride, Cl = FC([SiH3])Cl + water, O", "type": "reverse of the exchange of chlorine for hydroxyl", "delta_h_kj_per_mol": 2}
{"reaction": "FC([SiH3])(Cl)Cl + hydrogen chloride, Cl = FC([SiH3])Cl + chlorine, ClCl", "type": "reverse of the chlorination of a saturated carbon", "delta_h_kj_per_mol": 118}
{"reaction": "N#CC(F)(Cl)Cl + hydrogen chloride, Cl = N#CC(F)Cl + chlorine, ClCl", "type": "reverse of the chlorination of a saturated carbon", "delta_h_kj_per_mol": 96}
{"reaction": "NC(=O)C(F)Cl = N#CC(F)Cl + water, O", "type": "reverse of the addition of water to the C≡N bond", "delta_h_kj_per_mol": 109}
{"reaction": "NC(O)F + hydrogen chloride, Cl = NC(F)Cl + water, O", "type": "reverse of the exchange of chlorine for hydroxyl", "delta_h_kj_per_mol": 20}
{"reaction": "NC(F)(Cl)Cl + hydrogen chloride, Cl = NC(F)Cl + chlorine, ClCl", "type": "reverse of the chlorination of a saturated carbon", "delta_h_kj_per_mol": 108}
{"reaction": "COC(O)C(F)Cl = O=CC(F)Cl + methanol, CO", "type": "reverse of the addition of methanol to the carbonyl group", "delta_h_kj_per_mol": 65}
{"reaction": "OCC(F)Cl = O=CC(F)Cl + hydrogen, [H][H]", "type": "reverse of the hydrogenation of the C=O bond", "delta_h_kj_per_mol": 101}
{"reaction": "O=[N+]([O-])C(F)(Cl)Cl + hydrogen chloride, Cl = O=[N+]([O-])C(F)Cl + chlorine, ClCl", "type": "reverse of the chlorination of a saturated carbon", "delta_h_kj_per_mol": 93}
{"reaction": "O=[N+]([O-])C(O)F + hydrogen chloride, Cl = O=[N+]([O-])C(F)Cl + water, O", "type": "reverse of the exchange of chlorine for hydroxyl", "delta_h_kj_per_mol": 46}
{"reaction": "OB(O)C(F)(Cl)Cl + hydrogen chloride, Cl = OB(O)C(F)Cl + chlorine, ClCl", "type": "reverse of the chlorination of a saturated carbon", "delta_h_kj_per_mol": 113}
{"reaction": "OB(O)C(O)F + hydrogen chloride, Cl = OB(O)C(F)Cl + water, O", "type": "reverse of the exchange of chlorine for hydroxyl", "delta_h_kj_per_mol": 3}
{"reaction": "C#CC(N)(C#N)CCl + hydrogen chloride, Cl = C#CC(C)(N)C#N + chlorine, ClCl", "type": "reverse of the chlorination of a saturated carbon", "delta_h_kj_per_mol": 110}
{"reaction": "C#CC(C)(C)N + hydrogen cyanide, C#N = C#CC(C)(N)C#N + methane, C", "type": "reverse of the exchange of groups with methane", "delta_h_kj_per_mol": -9}
{"reaction": "C=CC(N)(C#N)CC = C#CC(N)(C#N)CC + hydrogen, [H][H]", "type": "reverse of the hydrogenation of the C#C bond to C=C", "delta_h_kj_per_mol": 191}
{"reaction": "C#CC(C)(N)C#N + ethane, CC = C#CC(N)(C#N)CC + methane, C", "type": "reverse of the exchange of groups with methane", "delta_h_kj_per_mol": -15}